**Conformers, computed (gas phase, atoms numbered as in the SMILES, hydrogens last, machine-learned potential, ±0.4 kJ/mol)**

NC(=O)[C@H]1N[C@H](CC(=O)[C@H]2CCC[C@@H](N)C[C@@]2(N)Br)C[C@@H]1NO:

conformer: shape | ΔE (kJ/mol)
1: H24-N1-C2-O3 -163°; N1-C2-C4-N5 176°; N5-C6-C7-C8 -67°; C6-C7-C8-O9 -98°; C7-C8-C10-C11 72°; hydrogen bond N5-H···O3 2.17 Å; hydrogen bond N18-H···O9 2.10 Å | 0.00
2: H24-N1-C2-O3 171°; N1-C2-C4-N5 22°; N5-C6-C7-C8 70°; C6-C7-C8-O9 12°; C7-C8-C10-C11 105° | 0.68
3: H24-N1-C2-O3 175°; N1-C2-C4-N5 23°; N5-C6-C7-C8 174°; C6-C7-C8-O9 -10°; C7-C8-C10-C11 110° | 5.31
4: H24-N1-C2-O3 179°; N1-C2-C4-N5 24°; N5-C6-C7-C8 -65°; C6-C7-C8-O9 12°; C7-C8-C10-C11 171°; hydrogen bond N5-H···O9 2.23 Å; hydrogen bond N22-H···O9 2.19 Å | 6.36
5: H24-N1-C2-O3 1°; N1-C2-C4-N5 23°; N5-C6-C7-C8 173°; C6-C7-C8-O9 -5°; C7-C8-C10-C11 -83° | 20.84

N#CCNCC#N:

1: C2-C3-N4-C5 59°; C3-N4-C5-C6 68° | 0.00
2: C2-C3-N4-C5 -180°; C3-N4-C5-C6 58° | 2.91
3: C2-C3-N4-C5 71°; C3-N4-C5-C6 -71° | 9.26
4: C2-C3-N4-C5 68°; C3-N4-C5-C6 174° | 9.62
5: C2-C3-N4-C5 -177°; C3-N4-C5-C6 177° | 12.76